## Computed enthalpies of isomers (gas phase, 298.15 K, machine-learned potential, ±0.3 kcal/mol)

### C7H13NO3S

isomer	ΔH relative to the lowest isomer listed (kcal/mol)
C=C[C@@H](O/C=C/CN)S(C)(=O)=O	1.0
C=C[C@@H](O/C=C\CN)S(C)(=O)=O	0.0

### C11H18FN3O4S2

isomer	ΔH relative to the lowest isomer listed (kcal/mol)
CO[C@@H]1CC[C@@H](S)[C@]([C@H](C)c2nnon2)(S(C)(=O)=O)[C@@H]1F	2.0
CO[C@@H]1CC[C@H](S)[C@@]([C@H](C)c2nnon2)(S(C)(=O)=O)[C@H]1F	0.0
CO[C@@H]1CC[C@@H](S)[C@@]([C@H](C)c2nnon2)(S(C)(=O)=O)[C@@H]1F	0.4
CO[C@@H]1CC[C@@H](S)[C@]([C@H](C)c2nnon2)(S(C)(=O)=O)[C@H]1F	3.3